# Reaction thermochemistry, calculated (isolated molecules, 298.15 K, machine-learned potential, ±0.8 kcal/mol)

reaction	type	heat of reaction (kcal/mol)	Gibbs energy of reaction (kcal/mol)	log10 K
CCc1cccc(S(=O)(=O)NCF)c1 + nitric acid (O[N+](=O)[O-]) = CCc1ccc([N+](=O)[O-])c(S(=O)(=O)NCF)c1 + water (O)	nitration of the aromatic ring with nitric acid	-24.6	-22.6	16.6
CCc1cccc(S(=O)(=O)NCF)c1 + chlorine (ClCl) = CCc1cc(S(=O)(=O)NCF)ccc1Cl + hydrogen chloride (Cl)	chlorination of the aromatic ring	-29.4	-28.5	20.9
CCc1cccc(S(=O)(=O)NCF)c1 + nitric acid (O[N+](=O)[O-]) = CCc1cc([N+](=O)[O-])cc(S(=O)(=O)NCF)c1 + water (O)	nitration of the aromatic ring with nitric acid	-28.5	-27.0	19.8
CCc1cccc(S(=O)(=O)NCF)c1 + chlorine (ClCl) = CC(Cl)c1cccc(S(=O)(=O)NCF)c1 + hydrogen chloride (Cl)	chlorination of a saturated carbon	-29.3	-28.4	20.8
C=Cc1coc(Br)n1 + bromine (BrBr) = BrCC(Br)c1coc(Br)n1	addition of bromine to the C=C bond	-25.2	-13.9	10.2
C=Cc1coc(Br)n1 + 1,3-butadiene (C=CC=C) = Brc1nc(C2CC=CCC2)co1	Diels-Alder reaction with 1,3-butadiene	-37.8	-23.4	17.1
C=Cc1coc(Br)n1 + nitric acid (O[N+](=O)[O-]) = C=Cc1nc(Br)oc1[N+](=O)[O-] + water (O)	nitration of the aromatic ring with nitric acid	-22.5	-21.2	15.6
C=Cc1coc(Br)n1 + hydrogen chloride (Cl) = C=Cc1coc(Cl)n1 + hydrogen bromide (Br)	exchange of bromine for chlorine	0.5	0.5	-0.3